Bond lengths and angles, calculated (gas phase, atoms numbered as in the SMILES, hydrogens last)

CN(C)c1ncnnc1C(=O)O[C@H]1C[C@H](CCO)CO1:

bond: length (Å)
- C1-N2: 1.452
- N2-C3: 1.452
- N2-C4: 1.344
- C4:N5: 1.336
- N5:C6: 1.330
- C6:N7: 1.328
- N7:N8: 1.337
- N8:C9: 1.318
- C9-C10: 1.493
- C10=O11: 1.206
- C10-O12: 1.336
- O12-C13: 1.449
- C13-C14: 1.509
- C14-C15: 1.529
- C15-C16: 1.521
- C16-C17: 1.512
- C17-O18: 1.423
- C15-C19: 1.530
- C19-O20: 1.444
- C9:C4: 1.430
- O20-C13: 1.387

angle: value (degrees)
- C1-N2-C3: 116.1
- C1-N2-C4: 119.7
- C3-N2-C4: 123.4
- N2-C4-N5: 118.3
- N2-C4-C9: 124.2
- N5-C4-C9: 117.4
- C4-N5-C6: 116.0
- N5-C6-N7: 128.1
- C6-N7-N8: 116.0
- N7-N8-C9: 120.1
- N8-C9-C10: 115.0
- N8-C9-C4: 121.5
- C10-C9-C4: 123.0
- C9-C10-O11: 122.3

NN[C@]12[C@@H](CC[C@@H]1B(O)O)NC[C@H]2F:

bond: length (Å)
- N1-N2: 1.426
- N2-C3: 1.464
- C3-C4: 1.518
- C4-C5: 1.516
- C5-C6: 1.564
- C6-C7: 1.561
- C7-B8: 1.586
- B8-O9: 1.377
- B8-O10: 1.374
- C4-N11: 1.458
- N11-C12: 1.481
- C12-C13: 1.551
- C13-F14: 1.394
- C7-C3: 1.521
- C13-C3: 1.532

angle: value (degrees)
- N1-N2-C3: 109.0
- N2-C3-C4: 108.7
- N2-C3-C7: 107.0
- N2-C3-C13: 111.7
- C4-C3-C7: 102.1
- C4-C3-C13: 100.2
- C7-C3-C13: 125.5
- C3-C4-C5: 103.5
- C3-C4-N11: 101.4
- C5-C4-N11: 125.2
- C4-C5-C6: 101.9
- C5-C6-C7: 107.7
- C6-C7-B8: 118.4
- C6-C7-C3: 100.9

NN[C@]12[C@@H](F)CN[C@H]1CC[C@@H]2B(O)O:

bond: length (Å)
- N1-N2: 1.422
- N2-C3: 1.457
- C3-C4: 1.543
- C4-F5: 1.407
- C4-C6: 1.526
- C6-N7: 1.461
- N7-C8: 1.465
- C8-C9: 1.533
- C9-C10: 1.535
- C10-C11: 1.530
- C11-B12: 1.585
- B12-O13: 1.369
- B12-O14: 1.367
- C8-C3: 1.555
- C11-C3: 1.535

angle: value (degrees)
- N1-N2-C3: 111.1
- N2-C3-C4: 114.2
- N2-C3-C8: 108.3
- N2-C3-C11: 109.8
- C4-C3-C8: 104.3
- C4-C3-C11: 115.6
- C8-C3-C11: 103.8
- C3-C4-F5: 111.8
- C3-C4-C6: 104.0
- F5-C4-C6: 108.8
- C4-C6-N7: 106.6
- C6-N7-C8: 103.7
- N7-C8-C9: 114.7
- N7-C8-C3: 106.4

C=CCCSC(=O)CC1CCC1:

bond: length (Å)
- C1=C2: 1.332
- C2-C3: 1.497
- C3-C4: 1.526
- C4-S5: 1.804
- S5-C6: 1.772
- C6=O7: 1.208
- C6-C8: 1.509
- C8-C9: 1.520
- C9-C10: 1.544
- C10-C11: 1.545
- C11-C12: 1.545
- C12-C9: 1.546

angle: value (degrees)
- C1-C2-C3: 124.4
- C2-C3-C4: 110.8
- C3-C4-S5: 112.9
- C4-S5-C6: 99.4
- S5-C6-O7: 123.1
- S5-C6-C8: 113.5
- O7-C6-C8: 123.3
- C6-C8-C9: 109.9
- C8-C9-C10: 118.6
- C8-C9-C12: 119.0
- C10-C9-C12: 88.2
- C9-C10-C11: 88.1
- C10-C11-C12: 88.2
- C11-C12-C9: 88.0

CSC[Si@](C)(CNO)c1nnn[nH]1:

bond: length (Å)
- C1-S2: 1.801
- S2-C3: 1.805
- C3-Si4: 1.883
- Si4-C5: 1.852
- Si4-C6: 1.883
- C6-N7: 1.473
- N7-O8: 1.434
- Si4-C9: 1.870
- C9:N10: 1.325
- N10:N11: 1.360
- N11:N12: 1.291
- N12:N13: 1.338
- N13:C9: 1.346

angle: value (degrees)
- C1-S2-C3: 99.9
- S2-C3-Si4: 112.0
- C3-Si4-C5: 110.4
- C3-Si4-C6: 112.1
- C3-Si4-C9: 108.2
- C5-Si4-C6: 112.3
- C5-Si4-C9: 109.7
- C6-Si4-C9: 103.9
- Si4-C6-N7: 111.0
- C6-N7-O8: 107.8
- Si4-C9-N10: 127.8
- Si4-C9-N13: 125.1
- N10-C9-N13: 107.1
- C9-N10-N11: 106.3

C=C[C@H](OC/C=C\C(C)=O)C(N)=O:

bond: length (Å)
- C1=C2: 1.330
- C2-C3: 1.500
- C3-O4: 1.410
- O4-C5: 1.420
- C5-C6: 1.499
- C6=C7: 1.339
- C7-C8: 1.485
- C8-C9: 1.504
- C8=O10: 1.217
- C3-C11: 1.534
- C11-N12: 1.344
- C11=O13: 1.218

angle: value (degrees)
- C1-C2-C3: 124.2
- C2-C3-O4: 109.8
- C2-C3-C11: 108.1
- O4-C3-C11: 113.9
- C3-O4-C5: 113.4
- O4-C5-C6: 107.1
- C5-C6-C7: 126.3
- C6-C7-C8: 125.6
- C7-C8-C9: 115.7
- C7-C8-O10: 122.8
- C9-C8-O10: 121.5
- C3-C11-N12: 115.5
- C3-C11-O13: 119.6
- N12-C11-O13: 124.8